Computed tautomeric equilibria (gas phase, 298.15 K, machine-learned potential, ±0.4 kcal/mol):

tautomer A: tautomer B; ΔH (A to B) (kcal/mol); ΔG (A to B) (kcal/mol); B at equilibrium (%)
CC(=O)OC1=CCON1: CC(=O)OC1=NOCC1; -16.4; -16.2; >99
C=C(O)OC1=NOCC1: CC(=O)OC1=NOCC1; -21.7; -22.8; >99
C=C(O)OC1=CCON1: CC(=O)OC1=NOCC1; -43.1; -43.6; >99
CN(C)CC(O)=CCN: CN(C)CC(=O)CCN; -7.5; -7.5; >99
CN(C)C=C(O)CCN: CN(C)CC(=O)CCN; -5.5; -5.4; >99
OC(O)=CC1C=C1: O=C(O)CC1C=C1; -25.0; -25.1; >99
C=C(O)c1cn[nH]c1: CC(=O)c1cn[nH]c1; -12.7; -13.1; >99
C=C(O)C1C=NN=C1: CC(=O)c1cn[nH]c1; -39.2; -39.3; >99
CC(O)=C1C=NN=C1: CC(=O)c1cn[nH]c1; -26.3; -26.4; >99
C#CCC(O)=C1CC1: C#CCC(=O)C1CC1; -22.8; -22.7; >99
C#CC=C(O)C1CC1: C#CCC(=O)C1CC1; -5.9; -6.3; >99
CSCC=CC(O)=CS: CSCC=CC(=O)CS; -4.1; -4.5; >99
CSCC=CC(O)C=S: CSCC=CC(=O)CS; -16.6; -16.7; >99